Computed geometry (gas phase, Å, at the energy minimum):

36
C14H19FN2
H 0.3231 3.6211 -0.6430
C 1.2185 2.0593 0.5440
H -2.1342 -3.0563 -0.6304
C -0.4412 -1.2755 0.5460
C -0.5326 1.0455 2.0127
N 0.7444 -2.5402 -1.2814
C 0.1385 0.0167 1.1395
H -2.3291 -0.7571 2.2157
H -0.3023 -2.1498 1.1965
H 1.7975 4.1160 0.1884
C 0.4853 0.8770 -0.0774
C -2.6698 -1.3574 1.3761
H -3.7065 -1.1021 1.1621
H 1.8196 -3.4010 -2.8120
H 2.2234 1.7364 0.8281
C -2.2940 -1.9967 -0.8730
H 1.8961 3.0890 -1.2397
N -1.8541 -1.1072 0.1939
H -1.5555 1.2368 1.6898
H -0.4583 1.2508 -0.4992
F -0.5944 0.6659 3.3507
H -3.3584 -1.8340 -1.0355
H 2.3566 0.8387 -2.4022
C 0.4774 -1.3947 -0.6677
H -0.2249 3.1966 1.7496
H 2.8737 -1.3088 -3.5844
H -2.6274 -2.4146 1.6785
C 1.9037 -0.0919 -2.0881
H 1.0861 -0.2447 1.6260
C 1.5982 -2.4662 -2.3139
C 0.3707 2.2877 1.8325
H -1.7677 -1.7765 -1.7974
C 2.1910 -1.2869 -2.7474
C 1.3175 3.2910 -0.3379
C 1.0316 -0.1518 -1.0171
H 0.9977 2.3851 2.7175
SMILES: C[C@H]1C[C@H](F)[C@@H]2[C@@H]1c1cccnc1[C@@H]2N(C)C

29
C10H16FNO
H 2.2690 -0.1238 -1.2418
C 1.3788 0.5121 -1.2306
H -0.6275 0.4097 -2.0003
N -1.4570 -0.1453 1.8199
H 2.0197 1.6657 -2.9510
H 0.0138 -1.1777 2.9298
C 0.6614 -0.5702 0.9482
H 2.5050 2.3551 -1.4008
H -0.3539 -2.4332 0.5933
C 1.7051 1.8276 -1.9201
H 0.0787 1.3805 0.2363
H -0.9375 -2.0109 -1.8073
C 0.2637 -0.2241 -1.9663
C 0.9659 0.7365 0.2198
C -1.7103 -0.7688 0.5260
C -0.3654 -1.4211 0.1836
H 1.7517 1.2733 0.7564
F 0.9936 -2.4063 -1.4566
H 0.5506 -0.4284 -2.9988
H 1.5843 -1.1277 1.1078
C -2.3246 0.7473 2.3374
H -2.5219 -1.4921 0.5896
H -1.9470 1.2348 3.2489
H 0.2729 0.5704 2.7844
O -3.4161 0.9965 1.8599
C -0.0941 -1.5362 -1.3019
C -0.0764 -0.3190 2.2603
H 0.8286 2.4783 -1.9344
H -2.0112 -0.0029 -0.1917
SMILES: C[C@H]1C[C@H]2CN(C=O)C[C@H]2[C@H](F)C1

29
C10H16FNO
H 0.2360 1.3094 -0.9197
C -0.4398 0.0272 0.6500
C 1.4972 -1.0469 -1.2301
C 0.9649 -0.2860 1.1223
H 0.9729 -0.5886 2.1715
H 3.0356 -2.0062 1.7217
H 0.1285 -0.3464 -2.7529
C 2.9865 -1.7231 0.6705
H -2.5239 0.0772 -1.2325
C -3.1877 2.3735 0.5051
F -0.7348 -1.7563 -1.6286
C -0.4359 0.4492 -0.8179
H -3.8124 2.5494 -0.3846
O -3.4184 2.8908 1.5830
H -0.5469 2.0120 1.5397
C 0.1108 -0.6443 -1.7031
H 3.3957 -2.5428 0.0800
H 1.8457 -1.8888 -1.8303
H 1.5892 0.6114 1.0409
N -2.1603 1.5383 0.2653
C -1.2021 1.1677 1.3075
C 1.5577 -1.4035 0.2585
H 2.1723 -0.2083 -1.4297
H 0.9429 -2.2959 0.4084
H -1.7262 0.8878 2.2188
H -1.0491 -0.8788 0.7279
C -1.8652 0.9246 -1.0315
H -1.9630 1.6501 -1.8381
H 3.6298 -0.8527 0.5278
SMILES: C[C@H]1C[C@H]2CN(C=O)C[C@@H]2[C@H](F)C1

29
C10H16FNO
H 1.0574 -0.6541 1.7533
N -0.2998 2.5205 -0.1245
H -1.8830 -1.2636 -1.1870
H -0.3842 -0.8992 -2.0322
C -0.6324 0.2251 -0.2345
H -0.9611 -1.9245 1.6604
H -0.1251 -3.0656 -1.0480
C 1.4880 -0.5977 0.7504
H 1.7693 -2.7151 0.5695
F 2.8499 -0.3468 0.9237
H 1.9003 -1.8080 -0.9313
H 0.1896 4.4444 0.3608
C 1.3247 -1.9035 -0.0075
H -1.0853 0.0996 0.7550
H 1.7460 2.4727 0.4232
H -1.9380 -2.9557 0.6237
O -1.4773 4.3371 -0.8027
C -0.8236 -1.0440 -1.0411
H -0.4442 -3.5711 1.3306
C 0.8537 0.5210 -0.0263
C -0.5457 3.8422 -0.1947
H 1.3355 0.5737 -1.0091
C -1.1427 1.5397 -0.8078
H 0.6368 1.8556 1.6609
C 0.8278 1.9126 0.5851
H -0.9895 1.5939 -1.8891
C -0.1393 -2.2314 -0.3435
H -2.1938 1.7347 -0.6063
C -0.9141 -2.6928 0.8891
SMILES: C[C@H]1C[C@@H]2CN(C=O)C[C@H]2[C@H](F)C1